Tautomeric equilibria, computed (gas phase, 298.15 K, from a machine-learned potential, ±1.4 kJ/mol)

tautomer A: tautomer B; ΔH (A to B) (kJ/mol); ΔG (A to B) (kJ/mol)
CC(=O)OC(C)Cl: C=C(O)OC(C)Cl; 107; 110